Computed tautomeric equilibria (isolated molecules, 298.15 K, ±1.4 kJ/mol)

tautomer A	tautomer B	ΔH (A to B) (kJ/mol)	ΔG (A to B) (kJ/mol)
O=CCOCO	OC=COCO	23.7	24.2
O=[N+]([O-])COCBr	[O-][N+](O)=COCBr	62.4	61.6
O=[N+]([O-])COCCO	[O-][N+](O)=COCCO	61.2	60.0
O=[N+]([O-])COCCl	[O-][N+](O)=COCCl	62.4	61.7
O=[N+]([O-])COCF	[O-][N+](O)=COCF	63.2	62.0
O=[N+]([O-])COCc1ccccc1	[O-][N+](O)=COCc1ccccc1	56.4	55.8